Bond strengths (calculated, gas phase, 298.15 K, some bonds left out, from a machine-learned potential, ±0.5 kcal/mol)

NC(=O)N1CCC(S)CC1:

bond: radicals formed; bond dissociation enthalpy (kcal/mol)
C-N: [NH2] (amino radical) + O=[C]N1CCC(S)CC1; 94.7
C-N: N[C]=O + SC1CC[N]CC1; 89.7
C-S: NC(=O)N1CC[CH]CC1 + [SH] (sulfanyl radical); 74.6
N-H: [NH]C(=O)N1CCC(S)CC1 + [H] (hydrogen atom); 106.6
C-H: NC(=O)N1[CH]CC(S)CC1 + [H] (hydrogen atom); 92.3
C-H: NC(=O)N1C[CH]C(S)CC1 + [H] (hydrogen atom); 101.3
C-H: NC(=O)N1CC[C](S)CC1 + [H] (hydrogen atom); 93.4
S-H: NC(=O)N1CCC([S])CC1 + [H] (hydrogen atom); 87.9

NC(=O)N1CCC([N+](=O)[O-])CC1:

C-N: [NH2] (amino radical) + O=[C]N1CCC([N+](=O)[O-])CC1; 95.2
C-N: N[C]=O + O=[N+]([O-])C1CC[N]CC1; 89.7
N-H: [NH]C(=O)N1CCC([N+](=O)[O-])CC1 + [H] (hydrogen atom); 107.0
C-H: NC(=O)N1[CH]CC([N+](=O)[O-])CC1 + [H] (hydrogen atom); 91.9
C-H: NC(=O)N1C[CH]C([N+](=O)[O-])CC1 + [H] (hydrogen atom); 102.0
C-H: NC(=O)N1CC[C]([N+](=O)[O-])CC1 + [H] (hydrogen atom); 93.6
C-N: NC(=O)N1CC[CH]CC1 + O=[N+][O-]; 61.5

NC1CCN(Br)CC1:

C-N: [NH2] (amino radical) + BrN1CC[CH]CC1; 86.7
Br-N: NC1CC[N]CC1 + [Br] (bromine atom); 49.2
N-H: [NH]C1CCN(Br)CC1 + [H] (hydrogen atom); 101.1
C-H: N[C]1CCN(Br)CC1 + [H] (hydrogen atom); 91.3
C-H: NC1[CH]CN(Br)CC1 + [H] (hydrogen atom); 100.9

NC1CCN(C2CC2)CC1:

C-N: [NH2] (amino radical) + [CH]1CCN(C2CC2)CC1; 86.8
C-N: NC1CC[N]CC1 + [CH]1CC1; 92.2
N-H: [NH]C1CCN(C2CC2)CC1 + [H] (hydrogen atom); 100.7
C-H: N[C]1CCN(C2CC2)CC1 + [H] (hydrogen atom); 91.3
C-H: NC1[CH]CN(C2CC2)CC1 + [H] (hydrogen atom); 100.9
C-H: NC1C[CH]N(C2CC2)CC1 + [H] (hydrogen atom); 92.5
C-H: NC1CCN([C]2CC2)CC1 + [H] (hydrogen atom); 99.4
C-H: NC1CCN(C2[CH]C2)CC1 + [H] (hydrogen atom); 109.4

NC1CCN(Cc2ccccc2)CC1:

C-N: [NH2] (amino radical) + [CH]1CCN(Cc2ccccc2)CC1; 86.7
C-N: NC1CC[N]CC1 + [CH2]c1ccccc1 (benzyl radical); 70.1
C-C: [CH2]N1CCC(N)CC1 + [c]1ccccc1 (phenyl radical); 95.3
N-H: [NH]C1CCN(Cc2ccccc2)CC1 + [H] (hydrogen atom); 100.5
C-H: N[C]1CCN(Cc2ccccc2)CC1 + [H] (hydrogen atom); 91.3
C-H: NC1[CH]CN(Cc2ccccc2)CC1 + [H] (hydrogen atom); 100.9
C-H: NC1C[CH]N(Cc2ccccc2)CC1 + [H] (hydrogen atom); 92.6
C-H: NC1CCN([CH]c2ccccc2)CC1 + [H] (hydrogen atom); 84.3
C-H: NC1CCN(Cc2[c]cccc2)CC1 + [H] (hydrogen atom); 112.6
C-H: NC1CCN(Cc2c[c]ccc2)CC1 + [H] (hydrogen atom); 112.3
C-H: NC1CCN(Cc2cc[c]cc2)CC1 + [H] (hydrogen atom); 112.7

NC1CCN(F)CC1:

C-N: [NH2] (amino radical) + FN1CC[CH]CC1; 86.6
F-N: NC1CC[N]CC1 + [F] (fluorine atom); 72.5
N-H: [NH]C1CCN(F)CC1 + [H] (hydrogen atom); 101.0
C-H: N[C]1CCN(F)CC1 + [H] (hydrogen atom); 91.2
C-H: NC1[CH]CN(F)CC1 + [H] (hydrogen atom); 100.9
C-H: NC1C[CH]N(F)CC1 + [H] (hydrogen atom); 96.1